Relaxed molecules, calculated positions (Å). Atoms in the order of the SMILES, hydrogens last

C#CCCC#CCOC

19
C#CCCC#CCOC
C -1.951 -0.598 4.376
C -1.542 -0.737 3.251
C -1.057 -0.862 1.880
C -1.066 0.491 1.153
C -0.585 0.365 -0.221
C -0.186 0.209 -1.349
C 0.317 0.032 -2.717
O 1.636 -0.464 -2.767
C 2.571 0.451 -2.236
H -2.312 -0.489 5.369
H -1.680 -1.569 1.333
H -0.045 -1.265 1.882
H -2.079 0.893 1.152
H -0.444 1.200 1.700
H 0.252 0.987 -3.250
H -0.299 -0.692 -3.245
H 3.552 0.000 -2.345
H 2.375 0.649 -1.180
H 2.544 1.398 -2.785

CC(=O)[C@H](CO)C[SiH3]

20
CC(=O)[C@H](CO)C[SiH3]
C -2.053 1.190 -0.331
C -1.193 0.404 0.622
O -1.086 0.739 1.786
C -0.460 -0.811 0.077
C 0.343 -1.488 1.177
O 1.357 -0.632 1.674
C 0.411 -0.446 -1.137
Si 1.878 0.706 -0.847
H -2.765 1.786 0.233
H -2.568 0.540 -1.036
H -1.415 1.863 -0.906
H -1.242 -1.506 -0.256
H -0.321 -1.808 1.983
H 0.845 -2.367 0.777
H 0.894 0.059 2.160
H 0.796 -1.370 -1.577
H -0.208 0.012 -1.911
H 3.092 0.008 -0.402
H 1.518 1.799 0.078
H 2.174 1.324 -2.161

C=CC(=C)/C=C/CN

19
C=CC(=C)/C=C/CN
C -0.797 1.721 -2.238
C 0.222 2.078 -1.448
C 0.814 1.242 -0.401
C 1.759 1.752 0.407
C 0.367 -0.156 -0.274
C 0.153 -0.774 0.891
C -0.254 -2.207 1.007
N -1.463 -2.317 1.824
H -1.180 2.397 -2.987
H -1.275 0.756 -2.149
H 0.657 3.065 -1.564
H 2.064 2.786 0.315
H 2.242 1.147 1.160
H 0.208 -0.705 -1.196
H 0.249 -0.225 1.821
H 0.534 -2.762 1.520
H -0.351 -2.636 0.004
H -2.240 -1.875 1.350
H -1.711 -3.287 1.961

CC#CCC[C@H](Br)OC

20
CC#CCC[C@H](Br)OC
C 3.286 1.085 -0.735
C 1.828 1.182 -0.760
C 0.625 1.278 -0.785
C -0.836 1.332 -0.819
C -1.461 -0.045 -1.073
C -1.082 -1.023 0.008
Br -1.797 -2.824 -0.496
O -1.596 -0.606 1.205
C -1.077 -1.299 2.329
H 3.603 0.131 -0.318
H 3.695 1.169 -1.739
H 3.714 1.879 -0.126
H -1.209 1.727 0.126
H -1.158 2.015 -1.605
H -2.547 0.039 -1.097
H -1.127 -0.437 -2.032
H -0.008 -1.201 0.060
H -1.382 -2.346 2.305
H -1.485 -0.814 3.209
H 0.013 -1.237 2.344